Calculated positions (pm), relaxed molecules. Atoms in no particular order

atom x y z
H1 83.6 76.9 41.9
C2 -260.4 -125.3 179.0
C3 -70.9 192.3 -133.4
H4 293.7 142.6 -69.3
S5 -24.1 -137.7 43.8
O6 -468.4 -98.2 288.7
C7 306.3 41.4 -104.8
H8 -132.4 234.6 -211.5
H9 -52.4 3.9 -224.7
C10 306.3 -69.2 -2.8
C11 188.2 -50.5 -93.3
H12 174.8 -123.3 -172.4
H13 -183.9 40.4 74.1
H14 293.4 -41.8 100.9
C15 -26.4 66.9 -140.2
H16 -46.0 256.1 -49.5
H17 369.9 31.0 -191.3
H18 370.3 -154.3 -19.8
C19 -379.1 -51.7 221.1
H20 -383.2 53.4 186.6
C21 -168.4 -63.0 103.2
H22 -250.9 -228.4 210.2
C23 60.0 4.2 -36.1

Bonds of each atom but hydrogen, with their lengths:
C2: C19 145.9, C21 134.5, H22 108.1
C3: H8 108.0, C15 133.2, H16 108.3
S5: C21 173.0, C23 183.3
O6: C19 121.3
C7: H4 108.0, C10 150.5, C11 150.1, H17 107.9
C10: C7 150.5, C11 150.0, H14 108.0, H18 107.8
C11: C7 150.1, C10 150.0, H12 108.3, C23 150.7
C15: C3 133.2, H9 108.6, C23 149.1
C19: C2 145.9, O6 121.3, H20 110.7
C21: C2 134.5, S5 173.0, H13 108.5
C23: H1 109.2, S5 183.3, C11 150.7, C15 149.1

Double bonds: C2=C21, C3=C15, O6=C19

C23 [C@@H]: H1, S5, C11 clockwise seen from C15
C21=C2 E: S5 and C19 on opposite sides

SMILES: C=C[C@@H](S/C=C/C=O)C1CC1

Atoms in the order of the SMILES: C3, C15, C23, S5, C21, C2, C19, O6, C11, C7, C10

---

atom x y z
H1 85.5 170.0 201.4
O2 -219.6 14.1 -191.4
H3 -303.1 62.5 -192.7
H4 108.6 -176.1 -101.4
H5 -43.4 -37.9 175.3
C6 -171.8 28.6 -66.6
C7 -42.6 -39.6 -41.0
C8 167.1 -17.6 112.2
O9 -229.7 92.0 18.1
H10 201.7 -54.8 207.4
C11 97.9 115.9 108.9
C12 16.6 -124.7 -125.2
H13 113.1 176.9 21.2
F14 -29.4 -156.5 -245.6
H15 230.3 -42.4 28.4
C16 18.6 -10.4 91.0

Bonds of each atom but hydrogen, with their lengths:
O2: H3 96.5, C6 134.4
C6: O2 134.4, C7 148.3, O9 120.6
C7: C6 148.3, C12 133.6, C16 148.4
C8: H10 107.9, C11 150.4, H15 107.9, C16 150.2
O9: C6 120.6
C11: H1 107.9, C8 150.4, H13 107.9, C16 150.2
C12: H4 108.0, C7 133.6, F14 132.8
F14: C12 132.8
C16: H5 108.2, C7 148.4, C8 150.2, C11 150.2

Double bonds: C6=O9, C7=C12

C7=C12 Z: C6 and F14 on the same side

SMILES: O=C(O)/C(=C\F)C1CC1

Atoms in the order of the SMILES: O9, C6, O2, C7, C12, F14, C16, C11, C8

---

atom x y z
C1 -20.8 76.6 282.8
C2 -144.3 -77.8 -28.9
H3 71.0 81.3 341.2
C4 -38.5 -58.7 -129.6
C5 -10.8 -34.7 180.9
C6 145.4 61.0 -226.3
C7 -66.0 311.5 164.4
C8 -45.8 206.2 219.6
H9 -241.2 -106.4 -68.2
H10 -84.1 404.6 116.9
H11 189.1 -84.1 225.9
H12 -102.4 55.3 352.3
H13 107.1 -187.1 95.6
C14 -133.2 -63.0 103.9
C15 50.7 48.5 -125.6
H16 45.6 121.4 -46.1
C17 -28.1 -146.1 -237.7
C18 71.1 -125.4 -332.8
H19 81.1 -193.4 -416.5
C20 101.2 -105.9 166.7
H21 215.0 144.0 -225.0
H22 -95.5 -230.1 -247.3
N23 157.6 -23.9 -328.9
H24 -223.8 -73.7 162.8

Bonds of each atom but hydrogen, with their lengths:
C1: H3 108.9, C5 151.2, C8 146.3, H12 109.3
C2: C4 147.3, H9 108.4, C14 134.1
C4: C2 147.3, C15 139.5, C17 139.4
C5: C1 151.2, C14 147.3, C20 133.5
C6: C15 138.8, H21 108.3, N23 133.7
C7: C8 120.6, H10 106.1
C8: C1 146.3, C7 120.6
C14: C2 134.1, C5 147.3, H24 108.6
C15: C4 139.5, C6 138.8, H16 108.0
C17: C4 139.4, C18 139.0, H22 108.1
C18: C17 139.0, H19 108.3, N23 133.4
C20: C5 133.5, H11 108.2, H13 108.1
N23: C6 133.7, C18 133.4

Double bonds: C2=C14, C5=C20
Triple bond: C7#C8
Aromatic bonds: C4:C15, C4:C17, C6:C15, C6:N23, C17:C18, C18:N23

C14=C2 Z: C5 and C4 on the same side

SMILES: C#CCC(=C)/C=C\c1ccncc1

Atoms in the order of the SMILES: C7, C8, C1, C5, C20, C14, C2, C4, C15, C6, N23, C18, C17

---

atom x y z
C1 -195.7 123.5 -353.2
F2 -303.3 205.5 -344.4
H3 239.9 -120.5 30.7
H4 94.1 -111.6 -132.7
C5 65.2 -39.5 130.2
C6 -8.7 5.5 12.1
C7 -146.8 94.5 -213.8
C8 11.7 -18.3 257.3
C9 189.4 -103.4 124.7
F10 -100.4 188.6 -423.6
H11 -83.6 31.4 268.9
H12 -108.0 186.8 -169.9
H13 40.0 -45.8 468.2
H14 -230.0 57.6 -153.5
C15 81.2 -61.8 369.3
O16 -45.7 -3.0 -225.9
C17 250.5 -143.4 242.5
N18 199.1 -124.1 364.4
C19 17.2 -38.6 -111.7
H20 346.8 -193.0 239.1
H21 -89.3 75.2 29.8
H22 -223.8 34.1 -408.5

Bonds of each atom but hydrogen, with their lengths:
C1: F2 135.6, C7 150.5, F10 135.2, H22 108.8
F2: C1 135.6
C5: C6 146.4, C8 139.5, C9 139.8
C6: C5 146.4, C19 133.9, H21 108.0
C7: C1 150.5, H12 109.3, H14 109.2, O16 141.0
C8: C5 139.5, H11 108.1, C15 138.8
C9: H3 108.1, C5 139.8, C17 138.6
F10: C1 135.2
C15: C8 138.8, H13 108.3, N18 133.4
O16: C7 141.0, C19 135.1
C17: C9 138.6, N18 133.7, H20 108.4
N18: C15 133.4, C17 133.7
C19: H4 108.1, C6 133.9, O16 135.1

Double bond: C6=C19
Aromatic bonds: C5:C8, C5:C9, C8:C15, C9:C17, C15:N18, C17:N18

C19=C6 E: O16 and C5 on opposite sides

SMILES: FC(F)CO/C=C/c1ccncc1

Atoms in the order of the SMILES: F10, C1, F2, C7, O16, C19, C6, C5, C9, C17, N18, C15, C8

---

atom x y z
H1 -13.6 -33.7 137.6
H2 279.4 119.5 -157.3
Si3 284.6 39.5 -33.7
H4 202.8 -169.7 -132.9
C5 -269.1 64.8 129.9
H6 -293.3 170.2 117.2
C7 -53.2 -26.0 37.7
H8 -362.3 8.8 125.7
C9 169.1 -108.6 -49.3
H10 422.1 -8.8 -11.1
H11 -221.9 50.0 226.4
C12 28.5 -63.8 -75.3
C13 -179.6 21.3 19.3
H14 -164.7 2.3 -165.2
O15 -13.2 -55.9 -191.9
H16 243.3 123.1 80.6
H17 175.0 -166.4 43.0
O18 -233.8 33.4 -100.9

Bonds of each atom but hydrogen, with their lengths:
Si3: H2 147.3, C9 188.5, H10 147.5, H16 147.5
C5: H6 108.9, H8 108.8, H11 108.4, C13 148.8
C7: H1 107.7, C12 144.5, C13 136.2
C9: Si3 188.5, H4 108.9, C12 149.8, H17 109.1
C12: C7 144.5, C9 149.8, O15 124.1
C13: C5 148.8, C7 136.2, O18 132.4
O15: C12 124.1
O18: C13 132.4, H14 99.4

Double bonds: C7=C13, C12=O15

C13=C7 Z: O18 and C12 on the same side

SMILES: C/C(O)=C/C(=O)C[SiH3]

Atoms in the order of the SMILES: C5, C13, O18, C7, C12, O15, C9, Si3

---

atom x y z
H1 147.5 -142.3 -2.4
H2 -87.4 -122.6 90.3
C3 -69.7 -113.7 -193.5
H4 -147.3 200.0 -66.7
H5 -170.8 -127.7 -231.0
H6 199.0 -12.2 103.6
C7 113.8 -52.0 48.1
C8 78.1 50.8 -61.2
O9 -7.5 127.0 247.0
H10 0.6 -119.8 -276.4
C11 2.7 -92.7 144.3
O12 81.7 182.5 -9.4
C13 -57.2 18.6 -123.5
H14 -149.6 31.6 393.7
N15 178.5 39.5 -165.2
H16 159.0 110.5 -234.8
H17 -46.3 -197.0 -126.9
H18 -254.8 80.3 -159.2
H19 268.3 63.9 -124.9
H20 33.3 -180.2 201.8
H21 52.0 181.0 82.6
C22 -40.6 10.7 244.0
O23 -124.7 -40.8 335.0
C24 -159.0 104.3 -115.3

Bonds of each atom but hydrogen, with their lengths:
C3: H5 108.7, H10 108.9, C13 150.2, H17 109.2
C7: H1 108.8, H6 109.2, C8 154.2, C11 152.5
C8: C7 154.2, O12 141.6, C13 152.4, N15 145.0
O9: C22 121.0
C11: H2 109.2, C7 152.5, H20 109.1, C22 150.0
O12: C8 141.6, H21 96.7
C13: C3 150.2, C8 152.4, C24 133.3
N15: C8 145.0, H16 101.3, H19 101.4
C22: O9 121.0, C11 150.0, O23 134.2
O23: H14 96.5, C22 134.2
C24: H4 108.0, C13 133.3, H18 108.1

Double bonds: O9=C22, C13=C24

SMILES: C=C(C)[C@@](N)(O)CCC(=O)O

Atoms in the order of the SMILES: C24, C13, C3, C8, N15, O12, C7, C11, C22, O9, O23

---

atom x y z
H1 -285.3 -155.0 -132.9
H2 -294.7 -318.0 -51.1
C3 19.7 -70.4 12.2
C4 -92.8 213.7 44.5
H5 -402.5 -49.1 58.4
C6 -119.4 -37.7 53.0
C7 49.0 -112.4 -117.6
C8 -357.2 -145.4 76.0
H9 469.2 -71.7 -154.3
C10 254.3 -91.7 67.2
H11 -164.9 -230.7 139.7
H12 -410.5 -208.6 145.3
H13 -30.7 -120.6 -190.2
C14 426.1 -158.7 -104.7
C15 284.4 -131.1 -62.9
H16 137.8 460.6 -57.2
H17 488.5 -182.2 -18.7
C18 179.6 -141.6 -154.5
H19 333.9 -83.8 140.3
C20 -207.7 -155.2 74.9
H21 -263.5 103.2 105.9
C22 -162.3 88.6 69.8
C23 -62.1 445.3 33.6
C24 -288.0 -210.7 -40.5
H25 200.7 -172.8 -256.0
C26 55.4 401.6 -20.9
S27 63.9 230.6 -26.6
C28 -146.6 337.9 70.4
H29 -86.8 549.4 46.6
H30 431.1 -242.2 -174.5
H31 102.3 -29.6 205.6
C32 123.8 -61.7 104.5
H33 -244.6 349.8 114.3

Bonds of each atom but hydrogen, with their lengths:
C3: C6 148.6, C7 139.5, C32 139.4
C4: C22 145.3, S27 172.9, C28 137.8
C6: C3 148.6, C20 148.6, C22 134.4
C7: C3 139.5, H13 108.1, C18 138.8
C8: H5 107.9, H12 107.9, C20 149.8, C24 150.4
C10: C15 139.2, H19 108.4, C32 139.0
C14: H9 109.0, C15 150.3, H17 108.8, H30 108.9
C15: C10 139.2, C14 150.3, C18 139.6
C18: C7 138.8, C15 139.6, H25 108.3
C20: C6 148.6, C8 149.8, H11 108.3, C24 151.1
C22: C4 145.3, C6 134.4, H21 108.4
C23: C26 136.7, C28 141.5, H29 107.8
C24: H1 107.9, H2 108.0, C8 150.4, C20 151.1
C26: H16 107.6, C23 136.7, S27 171.3
S27: C4 172.9, C26 171.3
C28: C4 137.8, C23 141.5, H33 108.0
C32: C3 139.4, C10 139.0, H31 108.2

Double bond: C6=C22
Aromatic bonds: C3:C7, C3:C32, C4:S27, C4:C28, C7:C18, C10:C15, C10:C32, C15:C18, C23:C26, C23:C28, C26:S27

C6=C22 Z: C3 and C4 on the same side

SMILES: Cc1ccc(/C(=C\c2cccs2)C2CC2)cc1

Atoms in the order of the SMILES: C14, C15, C10, C32, C3, C6, C22, C4, C28, C23, C26, S27, C20, C24, C8, C7, C18

---

atom x y z
C1 -294.6 -24.1 207.0
H2 -155.9 35.2 -42.5
H3 -293.7 77.7 245.3
C4 57.7 -66.3 -234.1
O5 -43.4 -36.0 287.1
H6 -50.2 -81.1 -237.2
Br7 81.2 237.5 -79.3
H8 -133.9 151.5 91.0
H9 302.8 60.5 -139.5
C10 -97.8 58.6 46.9
P11 119.4 -83.3 -62.5
H12 103.3 -145.2 -293.8
H13 -331.1 -92.5 283.1
S14 -125.9 -73.1 169.6
H15 82.3 30.5 -277.3
H16 -355.6 -32.3 117.1
H17 345.6 -112.1 -138.9
H18 341.0 -22.8 12.9
C19 50.9 68.3 17.8
H20 104.1 82.3 111.8
C21 293.8 -33.1 -84.6

Bonds of each atom but hydrogen, with their lengths:
C1: H3 108.8, H13 108.6, S14 179.6, H16 109.0
C4: H6 109.0, P11 183.1, H12 108.9, H15 108.8
O5: S14 148.3
Br7: C19 197.4
C10: H2 109.2, H8 109.0, S14 182.2, C19 151.8
P11: C4 183.1, C19 184.7, C21 182.8
S14: C1 179.6, O5 148.3, C10 182.2
C19: Br7 197.4, C10 151.8, P11 184.7, H20 108.9
C21: H9 108.9, P11 182.8, H17 109.0, H18 108.8

Double bond: O5=S14

C19 [C@@H]: H20, Br7, C10 clockwise seen from P11

SMILES: CP(C)[C@@H](Br)C[S@](C)=O

Atoms in the order of the SMILES: C21, P11, C4, C19, Br7, C10, S14, C1, O5